# Calculated geometry and vibrations (gas phase, Å, at the energy minimum)

## CC(=O)OC(=O)c1cnnc(F)c1C, C8H7FN2O3

Vibrational wavenumbers, cm⁻¹: 14, 43, 52, 97, 127, 131, 160, 191, 245, 258, 288, 339, 384, 425, 480, 532, 549, 568, 586, 592, 651, 742, 776, 782, 856, 871, 925, 952, 1020, 1046, 1056, 1076, 1111, 1165, 1215, 1224, 1251, 1314, 1400, 1410, 1423, 1457, 1477, 1486, 1487, 1494, 1608, 1617, 1797, 1882, 3065, 3068, 3135, 3141, 3173, 3186, 3229
Zero-point energy: 92.4 kcal/mol
Entropy at 298.15 K (vibrations below 60 cm^-1 counted as 60): 480.2 J/(mol K)
Rotational constants (GHz): 1.621, 0.383, 0.323

21
CC(=O)OC(=O)c1cnnc(F)c1C
O -1.624 -0.443 -0.554
O -0.550 -2.475 -2.167
C 0.548 2.984 0.817
F 0.037 4.175 1.116
C 1.705 0.724 0.265
C -0.459 -0.428 -0.290
H 0.233 -4.727 -1.166
N 2.452 1.750 0.637
N 1.847 2.908 0.921
H -2.047 3.197 0.751
C -0.028 -2.628 -1.111
O 0.332 -1.549 -0.291
C 0.307 0.771 0.146
H 1.449 -3.850 -0.196
H 2.244 -0.184 0.047
C -0.338 1.965 0.436
H -0.178 -4.061 0.435
H -2.347 1.458 0.955
C -1.813 2.207 0.375
C 0.399 -3.908 -0.476
H -2.168 2.115 -0.650

## CC(=O)OC(=O)c1snnc1[C@@H](CN)Cc1ncnnc1C#N, C12H11N7O3S

Vibrational wavenumbers, cm⁻¹: 10, 21, 34, 42, 52, 58, 70, 89, 96, 120, 131, 140, 145, 174, 183, 191, 230, 243, 261, 295, 345, 357, 363, 379, 398, 446, 473, 500, 530, 544, 560, 566, 575, 601, 635, 639, 706, 713, 743, 764, 794, 823, 833, 842, 863, 903, 928, 962, 980, 992, 1018, 1046, 1057, 1063, 1081, 1093, 1108, 1137, 1161, 1179, 1183, 1216, 1245, 1284, 1286, 1311, 1337, 1352, 1354, 1366, 1383, 1410, 1426, 1448, 1477, 1485, 1496, 1520, 1551, 1564, 1576, 1665, 1787, 1884, 2289, 2996, 3063, 3064, 3078, 3102, 3128, 3141, 3186, 3207, 3507, 3601
Zero-point energy: 150.5 kcal/mol
Entropy at 298.15 K (vibrations below 60 cm^-1 counted as 60): 654.6 J/(mol K)
Rotational constants (GHz): 0.287, 0.233, 0.176

34
CC(=O)OC(=O)c1snnc1[C@@H](CN)Cc1ncnnc1C#N
C 3.735 -0.386 -1.242
H -2.016 -2.061 2.937
C -1.866 -2.461 -0.605
C -1.799 -0.010 -0.880
N -0.924 -0.460 -3.416
C -1.088 0.744 -2.881
N -2.065 -3.341 0.120
C -1.589 -0.054 2.953
N -2.502 -1.182 3.068
O 2.775 0.565 -0.842
H 4.759 1.127 -2.327
H -3.006 -0.517 0.806
H 3.747 0.069 -3.303
C -1.619 -1.301 -1.419
O 1.159 -0.957 -0.376
C -2.241 0.207 0.526
H -0.723 -0.106 3.623
H -0.553 -0.899 1.282
C 4.441 0.096 -2.464
H -2.130 0.859 3.197
O 3.932 -1.378 -0.622
N -1.199 -1.518 -2.659
C 1.639 0.127 -0.215
N -0.362 2.349 1.981
S 1.733 2.747 0.755
N -1.516 1.034 -1.646
N 0.512 3.273 1.757
H -0.849 1.577 -3.526
H -2.925 -1.206 3.984
H 5.292 -0.545 -2.665
H -2.647 1.215 0.615
C -0.096 1.161 1.359
C 1.061 1.199 0.609
C -1.069 0.033 1.516

## CC(=O)OC(=O)n1nnc(NO)n1, C4H5N5O4

Vibrational wavenumbers, cm⁻¹: 44, 53, 69, 81, 121, 126, 149, 197, 247, 303, 337, 383, 410, 505, 554, 569, 629, 665, 668, 708, 797, 808, 885, 925, 977, 1022, 1038, 1069, 1087, 1152, 1210, 1225, 1280, 1388, 1401, 1414, 1436, 1479, 1485, 1501, 1604, 1852, 1895, 3069, 3147, 3190, 3549, 3822
Zero-point energy: 75.1 kcal/mol
Entropy at 298.15 K (vibrations below 60 cm^-1 counted as 60): 466.5 J/(mol K)
Rotational constants (GHz): 1.911, 0.459, 0.403

18
CC(=O)OC(=O)n1nnc(NO)n1
C -1.175 -1.039 -1.632
C -0.919 1.141 0.988
H -2.615 -1.189 -2.978
O -1.847 1.867 1.069
C 2.426 1.178 2.361
N 0.192 -0.760 -0.035
C 1.358 1.494 1.372
H 2.491 0.096 2.465
H 2.165 1.595 3.330
O 0.121 1.092 1.866
O 1.463 2.019 0.308
N -0.808 0.129 0.002
N -0.020 -1.505 -1.068
N -1.701 -0.025 -0.983
O -1.744 -2.943 -2.801
H -1.081 -3.207 -3.444
H 3.369 1.579 2.010
N -1.673 -1.525 -2.830

## CC(=O)O[C@@H](C[C@H]1CCCOCC1)C(C)C, C13H24O3

Vibrational wavenumbers, cm⁻¹: 26, 38, 45, 51, 75, 85, 89, 119, 175, 187, 196, 226, 247, 257, 270, 317, 328, 351, 380, 386, 414, 440, 488, 506, 544, 553, 591, 609, 648, 762, 819, 834, 867, 883, 894, 917, 932, 934, 948, 965, 979, 1002, 1039, 1048, 1060, 1071, 1074, 1082, 1122, 1132, 1147, 1167, 1185, 1192, 1207, 1226, 1240, 1263, 1283, 1290, 1302, 1311, 1338, 1341, 1350, 1365, 1369, 1383, 1395, 1402, 1404, 1408, 1412, 1415, 1421, 1425, 1431, 1479, 1480, 1484, 1487, 1492, 1492, 1496, 1502, 1503, 1511, 1521, 1524, 1793, 2986, 3001, 3010, 3015, 3021, 3023, 3024, 3032, 3037, 3042, 3058, 3063, 3070, 3071, 3075, 3090, 3092, 3093, 3104, 3112, 3122, 3126, 3138, 3180
Zero-point energy: 225.9 kcal/mol
Entropy at 298.15 K (vibrations below 60 cm^-1 counted as 60): 568.2 J/(mol K)
Rotational constants (GHz): 0.781, 0.307, 0.259

40
CC(=O)O[C@@H](C[C@H]1CCCOCC1)C(C)C
H 0.858 -2.663 1.811
H -0.724 -1.869 0.096
C -0.785 1.575 -0.268
C -2.242 1.645 -3.196
C 2.619 0.186 0.107
O -1.199 2.364 -2.565
O 2.662 1.151 0.827
H 3.058 -0.159 -1.945
C -2.227 -0.210 -1.418
C -0.899 0.116 -0.726
H -2.520 2.627 -1.015
H -1.161 -1.847 2.986
H -0.108 -0.069 -1.457
C -2.235 0.156 -2.901
H 4.059 -1.075 -0.828
H -2.405 -1.284 -1.336
C 2.280 -1.483 2.899
H -3.206 2.078 -2.900
H 3.074 -1.588 2.162
C -0.172 -1.589 3.358
H 2.364 -0.491 3.346
H -2.116 1.811 -4.265
H -1.250 1.684 0.718
C 0.646 -0.644 1.179
H -1.487 -0.701 1.168
O 1.686 -0.779 0.180
H 0.268 1.829 -0.140
H -0.216 -0.580 3.773
C 3.591 -0.107 -0.998
C 0.901 -1.673 2.277
H -3.115 -0.277 -3.386
H 0.721 0.358 1.602
H -3.059 0.276 -0.896
H 0.065 -2.271 4.174
H -1.046 3.589 -0.963
H -1.359 -0.296 -3.372
H 4.342 0.673 -1.035
C -0.673 -0.835 0.451
C -1.439 2.597 -1.188
H 2.448 -2.224 3.679

## CC(=O)O[C@@H](NCc1cnnnc1)c1ccsc1, C11H12N4O2S

Vibrational wavenumbers, cm⁻¹: 34, 45, 48, 56, 69, 81, 91, 106, 119, 196, 211, 244, 291, 309, 323, 367, 392, 459, 472, 487, 553, 597, 613, 627, 647, 673, 704, 710, 732, 784, 796, 826, 849, 864, 884, 910, 915, 932, 942, 959, 961, 983, 1000, 1034, 1054, 1074, 1075, 1094, 1099, 1150, 1197, 1204, 1239, 1263, 1272, 1287, 1341, 1368, 1385, 1403, 1410, 1419, 1432, 1457, 1480, 1488, 1492, 1515, 1581, 1592, 1624, 1788, 3015, 3065, 3084, 3099, 3141, 3178, 3183, 3188, 3218, 3256, 3262, 3570
Zero-point energy: 142.9 kcal/mol
Entropy at 298.15 K (vibrations below 60 cm^-1 counted as 60): 554.8 J/(mol K)
Rotational constants (GHz): 0.647, 0.286, 0.233

30
CC(=O)O[C@@H](NCc1cnnnc1)c1ccsc1
H -1.734 -0.564 3.783
H 1.828 -1.452 -1.298
C 1.948 -0.594 1.780
H -1.952 -1.497 1.336
C -0.297 2.662 -3.408
N -0.178 -0.993 -1.095
H 0.481 -3.284 0.480
O -0.609 1.348 -1.486
C 0.956 -2.601 1.171
O -1.168 0.419 -3.456
N 1.629 -2.251 3.340
C -0.678 1.586 1.216
H 1.562 0.182 -0.708
H 0.776 2.771 -3.257
H 2.316 0.410 1.612
C 1.203 -0.850 -0.639
H -0.521 2.680 -4.468
H -0.788 3.487 -2.899
C -1.041 0.117 -0.831
C 1.376 -1.342 0.771
H -2.021 -0.128 -1.237
S -0.820 1.526 2.918
C -1.474 -0.054 2.870
C -1.579 -0.516 1.591
N 1.085 -3.040 2.421
H -0.282 2.459 0.727
H -0.226 -1.220 -2.077
N 2.064 -1.044 3.035
C -1.109 0.428 0.632
C -0.747 1.357 -2.825

## CC(=O)O[C@@H](NO)N1CC[C@@H](N)[C@@H]2C[C@@H](S(C)(=O)=O)OC[C@@H]21, C12H23N3O6S

Vibrational wavenumbers, cm⁻¹: 28, 33, 42, 51, 60, 75, 87, 95, 111, 129, 155, 171, 182, 193, 215, 227, 250, 259, 274, 276, 291, 323, 332, 349, 363, 378, 421, 434, 450, 485, 490, 514, 533, 554, 568, 597, 604, 614, 664, 691, 725, 775, 797, 828, 848, 876, 904, 906, 922, 939, 953, 971, 986, 989, 998, 1015, 1029, 1049, 1052, 1072, 1076, 1088, 1093, 1100, 1127, 1143, 1159, 1173, 1185, 1192, 1226, 1234, 1258, 1261, 1267, 1273, 1288, 1296, 1320, 1326, 1346, 1351, 1354, 1361, 1371, 1379, 1382, 1387, 1398, 1409, 1416, 1424, 1429, 1436, 1446, 1457, 1465, 1480, 1482, 1484, 1487, 1488, 1509, 1522, 1662, 1800, 2978, 2996, 3004, 3004, 3046, 3050, 3058, 3065, 3065, 3074, 3076, 3095, 3106, 3112, 3117, 3142, 3168, 3184, 3188, 3446, 3491, 3575, 3599
Zero-point energy: 236.8 kcal/mol
Entropy at 298.15 K (vibrations below 60 cm^-1 counted as 60): 658.4 J/(mol K)
Rotational constants (GHz): 0.438, 0.147, 0.142

45
CC(=O)O[C@@H](NO)N1CC[C@@H](N)[C@@H]2C[C@@H](S(C)(=O)=O)OC[C@@H]21
H -1.871 -1.206 1.463
H 0.150 -1.678 0.183
H -3.338 -3.998 -1.491
C -0.569 0.232 2.368
H -2.683 0.281 1.947
C 1.993 -0.723 -0.340
C -0.260 0.317 -0.420
H -4.747 -2.972 -1.095
O 5.055 0.044 -0.434
N 0.806 -1.772 2.481
H 5.470 2.341 -2.080
H -4.155 1.132 0.476
H 1.557 -2.307 2.061
C 0.611 -0.697 0.320
H 2.793 1.110 0.525
S 4.113 0.629 -1.345
O -3.432 -0.874 -0.569
H 1.554 0.178 2.061
H 2.692 -1.338 0.230
C -1.766 -0.117 1.509
C 4.510 2.332 -1.569
H -0.153 2.360 -1.113
H 3.739 2.792 -2.177
H -2.362 0.487 -1.724
C -3.704 -3.183 -0.878
C 0.437 1.671 -0.512
O -1.815 -1.942 -1.708
C 0.691 -0.460 1.838
H -0.441 1.315 2.376
H 4.593 2.809 -0.596
O 3.898 0.042 -2.633
H -0.746 -0.086 3.396
N -1.589 0.476 0.183
H -3.629 -3.456 0.174
H -0.378 -0.055 -1.438
C -2.711 0.360 -0.702
H 1.919 -1.141 -1.345
C 2.549 0.687 -0.458
O 1.695 1.548 -1.167
N -3.755 1.334 -0.439
H 1.046 -1.662 3.459
O -3.145 2.610 -0.343
H -2.331 2.441 0.163
H 0.577 2.106 0.485
C -2.866 -1.966 -1.121